Enthalpies of homolysis, computed (gas phase, 298.15 K, some bonds left out, machine-learned potential, ±0.02 eV)

COCC(=O)OCN(C)C:

bond,radicals formed,enthalpy of homolysis (eV)
C-O,methyl radical ([CH3]) + CN(C)COC(=O)C[O],3.676
C-O,methoxy radical (C[O]) + [CH2]C(=O)OCN(C)C,3.429
C-C,[CH2]OC + CN(C)CO[C]=O,3.701
C-O,COC[C]=O + CN(C)C[O],4.275
C-O,COCC([O])=O + [CH2]N(C)C,3.741
C-N,[CH2]OC(=O)COC + C[N]C,3.624
C-N,C[N]COC(=O)COC + methyl radical ([CH3]),3.533
C-H,[CH2]OCC(=O)OCN(C)C + hydrogen atom ([H]),4.215
C-H,CO[CH]C(=O)OCN(C)C + hydrogen atom ([H]),3.806
C-H,COCC(=O)O[CH]N(C)C + hydrogen atom ([H]),4.174
C-H,[CH2]N(C)COC(=O)COC + hydrogen atom ([H]),4.075

CC(C)(C)c1cc(C(=O)Nc2ccc3c(c2)CCNC3)cnc1Cl:

bond,radicals formed,enthalpy of homolysis (eV)
C-C,methyl radical ([CH3]) + C[C](C)c1cc(C(=O)Nc2ccc3c(c2)CCNC3)cnc1Cl,3.329
C-C,tert-butyl radical (C[C](C)C) + O=C(Nc1ccc2c(c1)CCNC2)c1c[c]c(Cl)nc1,4.251
C-C,CC(C)(C)c1c[c]cnc1Cl + O=[C]Nc1ccc2c(c1)CCNC2,4.403
C-N,CC(C)(C)c1cc([C]=O)cnc1Cl + [NH]c1ccc2c(c1)CCNC2,3.614
C-N,CC(C)(C)c1cc(C([NH])=O)cnc1Cl + [c]1ccc2c(c1)CCNC2,4.741
C-Cl,CC(C)(C)c1[c]ncc(C(=O)Nc2ccc3c(c2)CCNC3)c1 + chlorine atom ([Cl]),3.817
C-H,[CH2]C(C)(C)c1cc(C(=O)Nc2ccc3c(c2)CCNC3)cnc1Cl + hydrogen atom ([H]),4.383
C-H,CC(C)(C)c1[c]c(C(=O)Nc2ccc3c(c2)CCNC3)cnc1Cl + hydrogen atom ([H]),4.709
N-H,CC(C)(C)c1cc(C(=O)[N]c2ccc3c(c2)CCNC3)cnc1Cl + hydrogen atom ([H]),4.054
C-H,CC(C)(C)c1cc(C(=O)Nc2[c]cc3c(c2)CCNC3)cnc1Cl + hydrogen atom ([H]),4.900
C-H,CC(C)(C)c1cc(C(=O)Nc2c[c]c3c(c2)CCNC3)cnc1Cl + hydrogen atom ([H]),4.879
C-H,CC(C)(C)c1cc(C(=O)Nc2[c]c3c(cc2)CNCC3)cnc1Cl + hydrogen atom ([H]),4.902
C-H,CC(C)(C)c1cc(C(=O)Nc2ccc3c(c2)[CH]CNC3)cnc1Cl + hydrogen atom ([H]),3.755
C-H,CC(C)(C)c1cc(C(=O)Nc2ccc3c(c2)C[CH]NC3)cnc1Cl + hydrogen atom ([H]),4.010
N-H,CC(C)(C)c1cc(C(=O)Nc2ccc3c(c2)CC[N]C3)cnc1Cl + hydrogen atom ([H]),4.107
C-H,CC(C)(C)c1cc(C(=O)Nc2ccc3c(c2)CCN[CH]3)cnc1Cl + hydrogen atom ([H]),3.359
C-H,CC(C)(C)c1cc(C(=O)Nc2ccc3c(c2)CCNC3)[c]nc1Cl + hydrogen atom ([H]),4.562

O=C(Cc1ccco1)SCC1CO1:

bond,radicals formed,enthalpy of homolysis (eV)
C-C,O=[C]SCC1CO1 + [CH2]c1ccco1,2.871
C-C,[CH2]C(=O)SCC1CO1 + [c]1ccco1,4.573
C-S,O=[C]Cc1ccco1 + [S]CC1CO1,3.316
C-S,O=C([S])Cc1ccco1 + [CH2]C1CO1,3.169
C-C,[CH2]SC(=O)Cc1ccco1 + [CH]1CO1,3.888
C-H,O=C([CH]c1ccco1)SCC1CO1 + hydrogen atom ([H]),3.374
C-H,O=C(Cc1[c]cco1)SCC1CO1 + hydrogen atom ([H]),5.212
C-H,O=C(Cc1c[c]co1)SCC1CO1 + hydrogen atom ([H]),5.206
C-H,O=C(Cc1cc[c]o1)SCC1CO1 + hydrogen atom ([H]),5.206
C-H,O=C(Cc1ccco1)S[CH]C1CO1 + hydrogen atom ([H]),4.089
C-H,O=C(Cc1ccco1)SC[C]1CO1 + hydrogen atom ([H]),4.495
C-H,O=C(Cc1ccco1)SCC1[CH]O1 + hydrogen atom ([H]),4.527

C=Cc1nnco1:

bond,radicals formed,enthalpy of homolysis (eV)
C-C,vinyl radical ([CH]=C) + [c]1nnco1,5.540
C-H,[CH]=Cc1nnco1 + hydrogen atom ([H]),4.892
C-H,C=Cc1nn[c]o1 + hydrogen atom ([H]),5.241

COC(=O)c1cnc(CN)cn1:

bond,radicals formed,enthalpy of homolysis (eV)
C-O,methyl radical ([CH3]) + NCc1cnc(C([O])=O)cn1,3.830
C-O,methoxy radical (C[O]) + NCc1cnc([C]=O)cn1,4.370
C-C,CO[C]=O + NCc1cn[c]cn1,4.340
C-C,COC(=O)c1cn[c]cn1 + [CH2]N,4.036
C-N,[CH2]c1cnc(C(=O)OC)cn1 + amino radical ([NH2]),3.199
C-H,[CH2]OC(=O)c1cnc(CN)cn1 + hydrogen atom ([H]),4.307
C-H,COC(=O)c1[c]nc(CN)cn1 + hydrogen atom ([H]),4.722
C-H,COC(=O)c1cnc([CH]N)cn1 + hydrogen atom ([H]),3.388
N-H,COC(=O)c1cnc(C[NH])cn1 + hydrogen atom ([H]),4.337
C-H,COC(=O)c1cnc(CN)[c]n1 + hydrogen atom ([H]),4.642

O=C(O)c1c[nH]c([N+](=O)[O-])n1:

bond,radicals formed,enthalpy of homolysis (eV)
C-O,O=[C]c1c[nH]c([N+](=O)[O-])n1 + hydroxyl radical ([OH]),4.807
C-C,O=[C]O + O=[N+]([O-])c1n[c]c[nH]1,4.827
O-H,[O]C(=O)c1c[nH]c([N+](=O)[O-])n1 + hydrogen atom ([H]),4.854
C-H,O=C(O)c1[c][nH]c([N+](=O)[O-])n1 + hydrogen atom ([H]),5.342
N-H,O=C(O)C1=C[N]C([N+](=O)[O-])=N1 + hydrogen atom ([H]),4.527
C-N,O=C(O)c1c[nH][c]n1 + O=[N+][O-],3.128

O=C(CO)ON=Cc1ccc(C(F)(F)F)cc1:

bond,radicals formed,enthalpy of homolysis (eV)
C-C,O=[C]ON=Cc1ccc(C(F)(F)F)cc1 + [CH2]O,3.868
C-O,[CH2]C(=O)ON=Cc1ccc(C(F)(F)F)cc1 + hydroxyl radical ([OH]),3.933
C-O,O=[C]CO + [O]N=Cc1ccc(C(F)(F)F)cc1,3.176
N-O,[O]C(=O)CO + [N]=Cc1ccc(C(F)(F)F)cc1,2.396
C-C,[CH]=NOC(=O)CO + FC(F)(F)c1cc[c]cc1,4.885
C-C,O=C(CO)ON=Cc1cc[c]cc1 + F[C](F)F,4.757
C-F,O=C(CO)ON=Cc1ccc([C](F)F)cc1 + fluorine atom ([F]),5.049
C-H,O=C([CH]O)ON=Cc1ccc(C(F)(F)F)cc1 + hydrogen atom ([H]),3.662
O-H,[O]CC(=O)ON=Cc1ccc(C(F)(F)F)cc1 + hydrogen atom ([H]),4.764
C-H,O=C(CO)ON=Cc1[c]cc(C(F)(F)F)cc1 + hydrogen atom ([H]),4.950
C-H,O=C(CO)ON=Cc1c[c]c(C(F)(F)F)cc1 + hydrogen atom ([H]),4.969